Calculated tautomeric equilibria (gas phase, 298.15 K, machine-learned potential, ±0.4 kcal/mol)

tautomer A,tautomer B,ΔH (A to B) (kcal/mol),ΔG (A to B) (kcal/mol)
CC(C=CO)N(C)C,CC(CC=O)N(C)C,-3.1,-4.1
CC(C=CO)OC(F)(F)F,CC(CC=O)OC(F)(F)F,-8.5,-8.6